# Reaction enthalpies from bond strengths, computed (gas phase, 298.15 K, bond dissociation enthalpies in kJ/mol, machine-learned potential, ±3 kJ/mol)

CC(C)c1cc(C(=O)O)cc(CN)n1 + ClCl → Cl + CC(C)c1nc(CN)cc(C(=O)O)c1Cl; broken H-C in CC(C)c1cc(C(=O)O)cc(CN)n1 479.1, Cl-Cl in ClCl 242.0; formed H-Cl in Cl 431.1, C-Cl in CC(C)c1nc(CN)cc(C(=O)O)c1Cl 385.5; ΔH 721.1 - 816.6 = -95.5 kJ/mol

CC(C)c1cc(C(C)(C)C)nc(C(F)(F)F)c1 + CCl → C + CC(C)c1cc(C(F)(F)F)nc(C(C)(C)CCl)c1; broken H-C in CC(C)c1cc(C(C)(C)C)nc(C(F)(F)F)c1 428.2, C-Cl in CCl 349.7; formed H-C in C 438.0, C-Cl in CC(C)c1cc(C(F)(F)F)nc(C(C)(C)CCl)c1 361.6; ΔH 777.9 - 799.6 = -21.7 kJ/mol